## Computed electron affinities of radicals (isolated molecules, 298.15 K, from a machine-learned potential, ±0.02 eV)

radical	anion	electron affinity (eV)
[NH]c1cccc(Cl)c1	[NH-]c1cccc(Cl)c1	1.976